Conformers (calculated, gas phase, atoms numbered as in the SMILES, hydrogens last, machine-learned potential, ±0.4 kJ/mol)

**CN(C)C(=O)C(=O)[SiH3]**

| conformer | shape | relative energy (kJ/mol) |
| --- | --- | --- |
| 1 | C1-N2-C4-O5 177°; N2-C4-C6-O7 -27° | 0.00 |
| 2 | C1-N2-C4-O5 -179°; N2-C4-C6-O7 43° | 7.55 |

**NCO[SiH2]CF**

| conformer | shape | relative energy (kJ/mol) |
| --- | --- | --- |
| 1 | H7-N1-C2-O3 60°; N1-C2-O3-Si4 -166°; C2-O3-Si4-C5 -70°; O3-Si4-C5-F6 63° | 0.00 |
| 2 | H7-N1-C2-O3 -60°; N1-C2-O3-Si4 180°; C2-O3-Si4-C5 -180°; O3-Si4-C5-F6 -180° | 2.61 |
| 3 | H7-N1-C2-O3 60°; N1-C2-O3-Si4 -151°; C2-O3-Si4-C5 -75°; O3-Si4-C5-F6 179° | 4.19 |
| 4 | H7-N1-C2-O3 -87°; N1-C2-O3-Si4 -46°; C2-O3-Si4-C5 78°; O3-Si4-C5-F6 154° | 4.54 |
| 5 | H7-N1-C2-O3 128°; N1-C2-O3-Si4 78°; C2-O3-Si4-C5 -52°; O3-Si4-C5-F6 68° | 8.25 |